Bond lengths and angles, calculated (isolated molecules, atoms numbered as in the SMILES, hydrogens last):

**CC[C@@H](C)c1ccccc1**

bond: length (Å)
C1-C2: 1.521
C2-C3: 1.531
C3-C4: 1.528
C3-C5: 1.511
C5:C6: 1.393
C6:C7: 1.392
C7:C8: 1.389
C8:C9: 1.392
C9:C10: 1.389
C10:C5: 1.397

angle: value (degrees)
C1-C2-C3: 113.3
C2-C3-C4: 110.8
C2-C3-C5: 112.0
C4-C3-C5: 111.1
C3-C5-C6: 120.9
C3-C5-C10: 120.9
C6-C5-C10: 118.2
C5-C6-C7: 121.1
C6-C7-C8: 120.0
C7-C8-C9: 119.5
C8-C9-C10: 120.2
C9-C10-C5: 120.9

**CC[C@@H](C)c1ccco1**

bond: length (Å)
C1-C2: 1.521
C2-C3: 1.532
C3-C4: 1.528
C3-C5: 1.489
C5:C6: 1.357
C6:C7: 1.434
C7:C8: 1.353
C8:O9: 1.362
O9:C5: 1.365

angle: value (degrees)
C1-C2-C3: 113.2
C2-C3-C4: 111.0
C2-C3-C5: 111.4
C4-C3-C5: 111.1
C3-C5-C6: 133.7
C3-C5-O9: 116.5
C6-C5-O9: 109.8
C5-C6-C7: 106.6
C6-C7-C8: 105.9
C7-C8-O9: 110.6
C8-O9-C5: 107.1

**CC[C@@H](C)c1ccncc1**

bond: length (Å)
C1-C2: 1.521
C2-C3: 1.531
C3-C4: 1.528
C3-C5: 1.508
C5:C6: 1.390
C6:C7: 1.391
C7:N8: 1.334
N8:C9: 1.337
C9:C10: 1.388
C10:C5: 1.395

angle: value (degrees)
C1-C2-C3: 113.2
C2-C3-C4: 111.0
C2-C3-C5: 111.7
C4-C3-C5: 110.7
C3-C5-C6: 121.8
C3-C5-C10: 121.6
C6-C5-C10: 116.7
C5-C6-C7: 119.6
C6-C7-N8: 123.9
C7-N8-C9: 116.3
N8-C9-C10: 124.0
C9-C10-C5: 119.5